Conformers, computed (isolated molecules, atoms numbered as in the SMILES, hydrogens last, machine-learned potential, ±0.1 kcal/mol)

O=C(CC1CC1)/N=C\O:

conformer: shape | ΔE (kcal/mol)
1: O1-C2-C3-C4 -7°; C2-C3-C4-C5 -157°; O1-C2-N7-C8 0°; N7-C8-O9-H18 0°; hydrogen bond O9-H···O1 1.63 Å | 0.00
2: O1-C2-C3-C4 -110°; C2-C3-C4-C5 148°; O1-C2-N7-C8 1°; N7-C8-O9-H18 0°; hydrogen bond O9-H···O1 1.63 Å | 0.00
3: O1-C2-C3-C4 93°; C2-C3-C4-C5 80°; O1-C2-N7-C8 0°; N7-C8-O9-H18 0°; hydrogen bond O9-H···O1 1.62 Å | 0.42
4: O1-C2-C3-C4 -59°; C2-C3-C4-C5 -153°; O1-C2-N7-C8 0°; N7-C8-O9-H18 0°; hydrogen bond O9-H···O1 1.61 Å | 0.85

O=C(CC1CC1)/N=C/OC(F)(F)F:

1: O1-C2-C3-C4 128°; C2-C3-C4-C5 -147°; O1-C2-N7-C8 -45°; N7-C8-O9-C10 -1°; C8-O9-C10-F11 63° | 0.00
2: O1-C2-C3-C4 9°; C2-C3-C4-C5 87°; O1-C2-N7-C8 -41°; N7-C8-O9-C10 -2°; C8-O9-C10-F11 -178° | 0.17
3: O1-C2-C3-C4 -113°; C2-C3-C4-C5 -84°; O1-C2-N7-C8 45°; N7-C8-O9-C10 1°; C8-O9-C10-F11 -62° | 0.19
4: O1-C2-C3-C4 -92°; C2-C3-C4-C5 -82°; O1-C2-N7-C8 -40°; N7-C8-O9-C10 -3°; C8-O9-C10-F11 -178° | 0.56
5: O1-C2-C3-C4 12°; C2-C3-C4-C5 158°; O1-C2-N7-C8 -41°; N7-C8-O9-C10 177°; C8-O9-C10-F11 -178° | 0.83

O=C(CC1CCC1)/N=C\C(F)(F)F:

1: O1-C2-C3-C4 -15°; C2-C3-C4-C5 -175°; O1-C2-N8-C9 80°; N8-C9-C10-F11 142° | 0.00
2: O1-C2-C3-C4 -5°; C2-C3-C4-C5 177°; O1-C2-N8-C9 81°; N8-C9-C10-F11 142° | 0.27
3: O1-C2-C3-C4 77°; C2-C3-C4-C5 50°; O1-C2-N8-C9 83°; N8-C9-C10-F11 -103° | 1.34
4: O1-C2-C3-C4 13°; C2-C3-C4-C5 -58°; O1-C2-N8-C9 -81°; N8-C9-C10-F11 -20° | 1.41
5: O1-C2-C3-C4 128°; C2-C3-C4-C5 -79°; O1-C2-N8-C9 -80°; N8-C9-C10-F11 2° | 1.47

O=C(CC1CCC1)/N=C/C(F)F:

1: O1-C2-C3-C4 -99°; C2-C3-C4-C5 170°; O1-C2-N8-C9 -53°; N8-C9-C10-F11 118° | 0.00
2: O1-C2-C3-C4 -9°; C2-C3-C4-C5 -172°; O1-C2-N8-C9 54°; N8-C9-C10-F11 -117° | 0.29
3: O1-C2-C3-C4 3°; C2-C3-C4-C5 175°; O1-C2-N8-C9 -1°; N8-C9-C10-F11 122° | 0.92

O=C(CC1CCC1)/N=C\C(F)F:

1: O1-C2-C3-C4 -14°; C2-C3-C4-C5 -175°; O1-C2-N8-C9 68°; N8-C9-C10-F11 50° | 0.00
2: O1-C2-C3-C4 -4°; C2-C3-C4-C5 176°; O1-C2-N8-C9 69°; N8-C9-C10-F11 49° | 0.28
3: O1-C2-C3-C4 -4°; C2-C3-C4-C5 -72°; O1-C2-N8-C9 -70°; N8-C9-C10-F11 -166° | 0.30
4: O1-C2-C3-C4 -116°; C2-C3-C4-C5 -176°; O1-C2-N8-C9 60°; N8-C9-C10-F11 167° | 1.04
5: O1-C2-C3-C4 104°; C2-C3-C4-C5 -74°; O1-C2-N8-C9 -57°; N8-C9-C10-F11 -177° | 1.28

O=C(CC1CCC1)/N=C/CCO:

1: O1-C2-C3-C4 7°; C2-C3-C4-C5 70°; O1-C2-N8-C9 -44°; N8-C9-C10-C11 -6°; C9-C10-C11-O12 64°; hydrogen bond O12-H···N8 2.17 Å | 0.00
2: O1-C2-C3-C4 -124°; C2-C3-C4-C5 169°; O1-C2-N8-C9 48°; N8-C9-C10-C11 6°; C9-C10-C11-O12 -63°; hydrogen bond O12-H···N8 2.15 Å | 0.13
3: O1-C2-C3-C4 -12°; C2-C3-C4-C5 -171°; O1-C2-N8-C9 43°; N8-C9-C10-C11 6°; C9-C10-C11-O12 -63°; hydrogen bond O12-H···N8 2.17 Å | 0.78
4: O1-C2-C3-C4 -14°; C2-C3-C4-C5 -69°; O1-C2-N8-C9 47°; N8-C9-C10-C11 0°; C9-C10-C11-O12 -179° | 2.58
5: O1-C2-C3-C4 -4°; C2-C3-C4-C5 176°; O1-C2-N8-C9 52°; N8-C9-C10-C11 -121°; C9-C10-C11-O12 57° | 3.06